**Proton affinities of CCC(Br)OC(C)=O, computed (gas phase, 298.15 K, machine-learned potential, ±1.9 kJ/mol)**

ion formed: atom, proton affinity (kJ/mol)
CCC(Br)OC(C)=[OH+]: O, 811
CCC(Br)[OH+]C(C)=O: O, 739